Calculated tautomeric equilibria (gas phase, 298.15 K, from a machine-learned potential, ±0.4 kcal/mol)

| tautomer A | tautomer B | ΔH (A to B) (kcal/mol) | ΔG (A to B) (kcal/mol) |
| --- | --- | --- | --- |
| NC(Cl)C(O)=NCCO | NC(Cl)C(=O)NCCO | -12.9 | -13.2 |
| NC(Cl)=C(O)NCCO | NC(Cl)C(=O)NCCO | -27.7 | -27.9 |
| N=C(Cl)C(O)NCCO | NC(Cl)C(=O)NCCO | -22.6 | -23.0 |
| NC(Cl)C(O)=NCO | NC(Cl)C(=O)NCO | -14.0 | -14.3 |
| NC(Cl)=C(O)NCO | NC(Cl)C(=O)NCO | -21.8 | -22.0 |
| N=C(Cl)C(O)NCO | NC(Cl)C(=O)NCO | -19.8 | -20.2 |
| NC(Cl)=C(O)NCS | NC(Cl)C(=O)NCS | -21.0 | -21.4 |
| NC(Cl)C(O)=NCS | NC(Cl)C(=O)NCS | -13.0 | -13.6 |
| N=C(Cl)C(O)NCS | NC(Cl)C(=O)NCS | -21.2 | -21.6 |
| NC(Cl)C(=O)NC=[N+]([O-])O | NC(Cl)C(=O)NC[N+](=O)[O-] | -13.0 | -12.9 |
| N=C(Cl)C(O)NC[N+](=O)[O-] | NC(Cl)C(=O)NC[N+](=O)[O-] | -18.6 | -19.2 |
| N=C(Cl)C(O)NC=[N+]([O-])O | NC(Cl)C(=O)NC[N+](=O)[O-] | -32.8 | -32.7 |
| NC(Cl)=C(O)NC=[N+]([O-])O | NC(Cl)C(=O)NC[N+](=O)[O-] | -29.5 | -29.1 |
| N=C(Cl)C(O)NCc1ccccc1 | NC(Cl)C(=O)NCc1ccccc1 | -21.7 | -21.4 |
| NC(Cl)C(O)=NCc1ccccc1 | NC(Cl)C(=O)NCc1ccccc1 | -15.3 | -15.4 |
| NC(Cl)=C(O)NCc1ccccc1 | NC(Cl)C(=O)NCc1ccccc1 | -22.8 | -23.1 |
| N=C(F)C(O)NCC(F)(F)F | NC(F)C(=O)NCC(F)(F)F | -19.1 | -19.5 |
| NC(F)C(O)=NCC(F)(F)F | NC(F)C(=O)NCC(F)(F)F | -13.5 | -13.6 |
| NC(F)=C(O)NCC(F)(F)F | NC(F)C(=O)NCC(F)(F)F | -29.9 | -30.1 |
| N=C(F)C(O)NCC1CC1 | NC(F)C(=O)NCC1CC1 | -20.5 | -20.6 |
| NC(F)=C(O)NCC1CC1 | NC(F)C(=O)NCC1CC1 | -29.9 | -30.0 |
| NC(F)C(O)=NCC1CC1 | NC(F)C(=O)NCC1CC1 | -15.6 | -15.6 |
| NC(F)C(=O)NC=CO | NC(F)C(=O)NCC=O | -3.8 | -4.7 |
| NC(F)C(O)=NCC=O | NC(F)C(=O)NCC=O | -14.9 | -15.6 |
| NC(F)=C(O)NCC=O | NC(F)C(=O)NCC=O | -27.8 | -27.9 |
| N=C(F)C(O)NC=CO | NC(F)C(=O)NCC=O | -26.6 | -26.3 |
| NC(F)C(O)=NCCO | NC(F)C(=O)NCCO | -12.6 | -12.7 |
| NC(F)=C(O)NCCO | NC(F)C(=O)NCCO | -29.8 | -29.6 |
| N=C(F)C(O)NCCO | NC(F)C(=O)NCCO | -20.1 | -20.5 |
| NC(F)C(O)=NCCl | NC(F)C(=O)NCCl | -13.5 | -13.8 |
| NC(F)=C(O)NCCl | NC(F)C(=O)NCCl | -24.9 | -25.3 |
| N=C(F)C(O)NCCl | NC(F)C(=O)NCCl | -18.0 | -18.1 |
| NC(F)C(O)=NCO | NC(F)C(=O)NCO | -13.7 | -13.9 |
| NC(F)=C(O)NCO | NC(F)C(=O)NCO | -29.9 | -29.4 |
| N=C(F)C(O)NCO | NC(F)C(=O)NCO | -18.3 | -18.8 |
| N=C(F)C(O)NCS | NC(F)C(=O)NCS | -19.9 | -19.7 |
| NC(F)C(O)=NCS | NC(F)C(=O)NCS | -15.6 | -15.6 |
| NC(F)=C(O)NCS | NC(F)C(=O)NCS | -26.0 | -25.8 |